**Calculated conformers (isolated molecules, atoms numbered as in the SMILES, hydrogens last, ±0.4 kJ/mol)**

CSc1nnc([N+](=O)[O-])c(NS(=O)(=O)[C@H]2CC[C@@H]2S(C)(=O)=O)n1

conformer: shape | relative energy (kJ/mol)
1: C1-S2-C3-N4 4°; N5-C6-N7-O8 -175°; C6-C10-N11-S12 -179°; C10-N11-S12-O13 -171°; N11-S12-C15-C16 -171°; hydrogen bond N11-H···O8 1.87 Å | 0.0
2: C1-S2-C3-N4 0°; N5-C6-N7-O8 -171°; C6-C10-N11-S12 161°; C10-N11-S12-O13 -44°; N11-S12-C15-C16 60°; hydrogen bond N11-H···O8 1.92 Å | 6.9
3: C1-S2-C3-N4 -179°; N5-C6-N7-O8 -136°; C6-C10-N11-S12 41°; C10-N11-S12-O13 -4°; N11-S12-C15-C16 170° | 11.1
4: C1-S2-C3-N4 1°; N5-C6-N7-O8 43°; C6-C10-N11-S12 53°; C10-N11-S12-O13 114°; N11-S12-C15-C16 92° | 16.3
5: C1-S2-C3-N4 178°; N5-C6-N7-O8 -46°; C6-C10-N11-S12 -60°; C10-N11-S12-O13 -96°; N11-S12-C15-C16 -169° | 24.0

CSc1nnc([Si](C)(C)CCO)n1[C@H](O)C(F)(F)F

1: C1-S2-C3-N4 -10°; N5-C6-Si7-C8 -136°; C6-Si7-C10-C11 -27°; Si7-C10-C11-O12 78°; C10-C11-O12-H33 -168°; hydrogen bond O15-H···O12 1.77 Å | 0.0
2: C1-S2-C3-N4 -9°; N5-C6-Si7-C8 -154°; C6-Si7-C10-C11 68°; Si7-C10-C11-O12 -62°; C10-C11-O12-H33 -47°; hydrogen bond O15-H···O12 1.73 Å | 2.1
3: C1-S2-C3-N4 30°; N5-C6-Si7-C8 35°; C6-Si7-C10-C11 -37°; Si7-C10-C11-O12 -53°; C10-C11-O12-H33 167° | 11.1
4: C1-S2-C3-N4 34°; N5-C6-Si7-C8 23°; C6-Si7-C10-C11 64°; Si7-C10-C11-O12 -66°; C10-C11-O12-H33 74°; hydrogen bond O12-H···N5 2.28 Å | 21.6
5: C1-S2-C3-N4 30°; N5-C6-Si7-C8 -118°; C6-Si7-C10-C11 -71°; Si7-C10-C11-O12 -180°; C10-C11-O12-H33 -68° | 25.2

CSc1nncc(C)c1NCO

1: C1-S2-C3-N4 -2°; C7-C9-N10-C11 -67°; C9-N10-C11-O12 -50°; N10-C11-O12-H23 -57° | 0.0
2: C1-S2-C3-N4 -8°; C7-C9-N10-C11 -68°; C9-N10-C11-O12 -73°; N10-C11-O12-H23 64° | 1.6
3: C1-S2-C3-N4 0°; C7-C9-N10-C11 -111°; C9-N10-C11-O12 63°; N10-C11-O12-H23 -81° | 2.0
4: C1-S2-C3-N4 -5°; C7-C9-N10-C11 -62°; C9-N10-C11-O12 146°; N10-C11-O12-H23 -51° | 6.4
5: C1-S2-C3-N4 4°; C7-C9-N10-C11 66°; C9-N10-C11-O12 -156°; N10-C11-O12-H23 52° | 6.4